Bond dissociation enthalpies (calculated, gas phase, 298.15 K, some bonds left out, from a machine-learned potential, ±1.9 kJ/mol)

CN(C)CNC(=O)CF

bond: radicals formed | bond dissociation enthalpy (kJ/mol)
N-H: CN(C)C[N]C(=O)CF + [H] | 466
C-F: [CH2]C(=O)NCN(C)C + [F] | 455
C-N: CN(C)C[NH] + O=[C]CF | 422
C-H: CN(C)CNC(=O)[CH]F + [H] | 399
C-N: [CH2]N(C)C + [NH]C(=O)CF | 396
C-H: [CH2]N(C)CNC(=O)CF + [H] | 391
C-H: CN(C)[CH]NC(=O)CF + [H] | 389
C-C: CN(C)CN[C]=O + [CH2]F | 371
C-N: [CH3] + C[N]CNC(=O)CF | 335
C-N: C[N]C + [CH2]NC(=O)CF | 318

CNC(=O)CB(O)O

B-O: CNC(=O)C[B]O + [OH] | 629
O-H: CNC(=O)CB([O])O + [H] | 486
N-H: C[N]C(=O)CB(O)O + [H] | 456
C-B: [CH2]C(=O)NC + O[B]O | 448
C-N: C[NH] + O=[C]CB(O)O | 417
C-N: [CH3] + [NH]C(=O)CB(O)O | 405
C-H: CNC(=O)[CH]B(O)O + [H] | 403
C-H: [CH2]NC(=O)CB(O)O + [H] | 394
C-C: CN[C]=O + [CH2]B(O)O | 377

CNC(=O)CC#N

C-C: [CH2]C(=O)NC + [C]#N | 489
N-H: C[N]C(=O)CC#N + [H] | 459
C-N: C[NH] + N#CC[C]=O | 422
C-N: [CH3] + N#CCC([NH])=O | 412
C-H: [CH2]NC(=O)CC#N + [H] | 394
C-H: CNC(=O)[CH]C#N + [H] | 384
C-C: CN[C]=O + [CH2]C#N | 337

CNC(=O)CC(=O)OO

N-H: C[N]C(=O)CC(=O)OO + [H] | 455
C-N: C[NH] + O=[C]CC(=O)OO | 419
C-N: [CH3] + [NH]C(=O)CC(=O)OO | 409
O-H: CNC(=O)CC(=O)O[O] + [H] | 408
C-H: [CH2]NC(=O)CC(=O)OO + [H] | 392
C-H: CNC(=O)[CH]C(=O)OO + [H] | 389
C-C: CN[C]=O + [CH2]C(=O)OO | 350
C-O: CNC(=O)C[C]=O + [O]O | 345
O-O: CNC(=O)CC([O])=O + [OH] | 196

CNC(=O)CC(C)=O

N-H: C[N]C(=O)CC(C)=O + [H] | 459
C-N: C[NH] + CC(=O)C[C]=O | 415
C-N: [CH3] + CC(=O)CC([NH])=O | 406
C-H: [CH2]C(=O)CC(=O)NC + [H] | 403
C-H: [CH2]NC(=O)CC(C)=O + [H] | 391
C-H: CNC(=O)[CH]C(C)=O + [H] | 380
C-C: CNC(=O)C[C]=O + [CH3] | 360
C-C: CN[C]=O + [CH2]C(C)=O | 348
C-C: [CH2]C(=O)NC + C[C]=O | 340

CNC(=O)CC(C)C

N-H: C[N]C(=O)CC(C)C + [H] | 450
C-H: [CH2]C(C)CC(=O)NC + [H] | 426
C-H: CNC(=O)C[C](C)C + [H] | 407
C-N: C[NH] + CC(C)C[C]=O | 404
C-H: CNC(=O)[CH]C(C)C + [H] | 397
C-N: [CH3] + CC(C)CC([NH])=O | 397
C-H: [CH2]NC(=O)CC(C)C + [H] | 392
C-C: C[CH]CC(=O)NC + [CH3] | 373
C-C: CN[C]=O + [CH2]C(C)C | 369
C-C: [CH2]C(=O)NC + C[CH]C | 356